**Computed geometry and vibrations (gas phase, Å, at the energy minimum)**

CC(C)/C(O)=C\C(=O)CCl, C7H11ClO2:

Frequencies (harmonic, cm-1): 18, 31, 57, 120, 158, 193, 223, 236, 262, 298, 332, 388, 423, 515, 523, 588, 655, 684, 762, 809, 833, 918, 935, 944, 970, 982, 1090, 1140, 1150, 1198, 1212, 1232, 1283, 1324, 1345, 1369, 1398, 1422, 1459, 1472, 1496, 1498, 1510, 1522, 1649, 1725, 3039, 3046, 3089, 3109, 3122, 3122, 3128, 3138, 3169, 3172, 3802
Zero-point energy: 450.3 kJ/mol
Entropy at 298.15 K (vibrations below 60 cm^-1 counted as 60): 448.6 J/(mol K)
Rotational constants (GHz): 2.113, 0.554, 0.484

21
CC(C)/C(O)=C\C(=O)CCl C7H11ClO2
C 1.651 -0.526 -1.418
C 1.045 0.541 -0.504
C 1.519 1.939 -0.893
C -0.448 0.432 -0.551
O -0.973 1.085 -1.610
C -1.246 -0.239 0.311
C -0.778 -1.012 1.451
O 0.384 -1.297 1.693
C -1.824 -1.597 2.393
Cl -3.299 -0.617 2.591
H 2.738 -0.456 -1.397
H 1.365 -1.524 -1.090
H 1.319 -0.382 -2.447
H 1.347 0.319 0.516
H 2.598 2.001 -0.759
H 1.289 2.159 -1.934
H 1.055 2.704 -0.273
H -1.926 0.953 -1.622
H -2.317 -0.195 0.161
H -1.367 -1.720 3.368
H -2.133 -2.569 2.013

CC(C)/C(O)=C\C(=O)CP(C)C, C9H17O2P:

Frequencies (harmonic, cm-1): 21, 28, 38, 54, 120, 158, 170, 183, 204, 213, 222, 230, 260, 265, 279, 299, 330, 396, 420, 504, 552, 600, 677, 684, 705, 730, 755, 775, 815, 834, 845, 900, 923, 941, 949, 968, 970, 981, 1076, 1099, 1141, 1190, 1198, 1211, 1231, 1317, 1318, 1334, 1346, 1367, 1398, 1420, 1450, 1464, 1466, 1467, 1476, 1479, 1496, 1498, 1510, 1522, 1654, 1725, 3026, 3029, 3037, 3041, 3044, 3108, 3110, 3115, 3117, 3119, 3120, 3126, 3126, 3130, 3136, 3142, 3804
Zero-point energy: 647.1 kJ/mol
Entropy at 298.15 K (vibrations below 60 cm^-1 counted as 60): 519.8 J/(mol K)
Rotational constants (GHz): 1.762, 0.353, 0.336

29
CC(C)/C(O)=C\C(=O)CP(C)C C9H17O2P
C 1.169 1.486 -2.577
C 1.295 2.035 -1.154
C 2.260 3.216 -1.101
C 1.723 0.931 -0.237
O 3.064 0.744 -0.258
C 0.927 0.159 0.533
C -0.534 0.234 0.598
O -1.231 0.892 -0.161
C -1.178 -0.628 1.658
P -1.113 -2.420 1.170
C -2.262 -3.076 2.443
C -2.253 -2.360 -0.265
H 0.865 2.283 -3.254
H 2.125 1.091 -2.922
H 0.423 0.695 -2.620
H 0.307 2.349 -0.829
H 2.378 3.590 -0.085
H 1.870 4.025 -1.718
H 3.243 2.941 -1.478
H 3.284 -0.014 0.293
H 1.392 -0.598 1.156
H -0.640 -0.535 2.604
H -2.212 -0.308 1.785
H -1.792 -3.024 3.425
H -3.201 -2.521 2.466
H -2.473 -4.123 2.228
H -1.788 -1.809 -1.081
H -3.197 -1.876 -0.011
H -2.449 -3.376 -0.607

CC(C)/C(O)=C/C(=O)Cc1ccc(C#N)cc1, C14H15NO2:

Frequencies (harmonic, cm-1): 12, 22, 28, 51, 90, 119, 132, 156, 171, 219, 234, 253, 286, 294, 302, 338, 386, 407, 413, 436, 464, 548, 551, 574, 646, 656, 694, 720, 738, 777, 800, 833, 851, 857, 886, 923, 939, 953, 956, 976, 978, 982, 995, 1042, 1102, 1118, 1134, 1141, 1182, 1199, 1212, 1218, 1228, 1272, 1301, 1323, 1345, 1351, 1362, 1401, 1408, 1421, 1445, 1478, 1483, 1495, 1499, 1509, 1522, 1546, 1612, 1649, 1658, 1683, 2281, 3043, 3044, 3063, 3067, 3121, 3123, 3127, 3130, 3134, 3183, 3184, 3191, 3209, 3211, 3218
Zero-point energy: 683.8 kJ/mol
Entropy at 298.15 K (vibrations below 60 cm^-1 counted as 60): 543.4 J/(mol K)
Rotational constants (GHz): 0.869, 0.202, 0.185

32
CC(C)/C(O)=C/C(=O)Cc1ccc(C#N)cc1 C14H15NO2
C 0.207 0.338 -3.740
C -1.041 -0.195 -3.037
C -1.880 -1.053 -3.982
C -0.652 -0.986 -1.826
O 0.088 -2.051 -2.088
C -1.017 -0.654 -0.554
C -0.595 -1.457 0.562
O 0.100 -2.475 0.425
C -0.970 -1.004 1.958
C 0.033 0.012 2.444
C -0.340 1.332 2.685
C 0.594 2.269 3.107
C 1.921 1.884 3.288
C 2.893 2.848 3.715
N 3.679 3.629 4.055
C 2.307 0.563 3.049
C 1.366 -0.363 2.629
H 0.832 -0.488 -4.076
H 0.797 0.967 -3.076
H -0.081 0.929 -4.609
H -1.641 0.646 -2.687
H -2.184 -0.464 -4.846
H -2.776 -1.426 -3.487
H -1.302 -1.906 -4.332
H 0.277 -2.479 -1.212
H -1.617 0.226 -0.388
H -0.965 -1.882 2.601
H -1.968 -0.568 1.956
H -1.370 1.630 2.546
H 0.302 3.291 3.296
H 3.338 0.273 3.191
H 1.663 -1.384 2.432

CC(C)/C(O)=C/C(=O)Cc1ccco1, C11H14O3:

Frequencies (harmonic, cm-1): 16, 36, 54, 59, 123, 131, 153, 230, 264, 281, 291, 307, 316, 367, 426, 481, 505, 583, 605, 611, 678, 730, 749, 780, 808, 822, 857, 878, 899, 915, 936, 941, 951, 955, 972, 983, 1030, 1104, 1110, 1148, 1166, 1177, 1186, 1212, 1242, 1259, 1289, 1326, 1332, 1355, 1398, 1409, 1423, 1425, 1448, 1475, 1498, 1502, 1512, 1523, 1550, 1643, 1651, 1682, 3035, 3039, 3042, 3060, 3112, 3114, 3117, 3123, 3141, 3178, 3243, 3256, 3268, 3293
Zero-point energy: 608.8 kJ/mol
Entropy at 298.15 K (vibrations below 60 cm^-1 counted as 60): 492.0 J/(mol K)
Rotational constants (GHz): 1.015, 0.425, 0.341

28
CC(C)/C(O)=C/C(=O)Cc1ccco1 C11H14O3
C 2.103 -1.358 -0.898
C 1.541 -2.123 0.290
C 2.433 -1.959 1.523
C 0.134 -1.738 0.641
O -0.410 -2.538 1.548
C -0.543 -0.675 0.119
C -1.885 -0.384 0.548
O -2.483 -1.072 1.387
C -2.624 0.791 -0.077
C -1.756 1.906 -0.521
C -1.377 2.376 -1.737
C -0.465 3.454 -1.489
C -0.362 3.551 -0.143
O -1.141 2.617 0.466
H 2.199 -0.296 -0.670
H 1.475 -1.464 -1.782
H 3.095 -1.736 -1.139
H 1.498 -3.188 0.044
H 3.443 -2.300 1.298
H 2.484 -0.909 1.814
H 2.050 -2.533 2.363
H -1.324 -2.186 1.712
H -0.072 -0.040 -0.613
H -3.363 1.127 0.649
H -3.167 0.405 -0.942
H -1.706 1.999 -2.689
H 0.036 4.070 -2.213
H 0.187 4.202 0.511

CC(C)CC(=O)/C=C(\O)C(=O)O, C8H12O4:

Frequencies (harmonic, cm-1): 32, 46, 60, 92, 144, 161, 196, 229, 249, 286, 314, 368, 382, 408, 442, 502, 546, 588, 634, 686, 739, 788, 839, 865, 889, 900, 934, 935, 952, 974, 983, 1089, 1124, 1149, 1200, 1215, 1240, 1275, 1307, 1371, 1380, 1384, 1407, 1411, 1428, 1444, 1478, 1492, 1501, 1512, 1515, 1657, 1708, 1842, 3029, 3031, 3034, 3041, 3104, 3106, 3111, 3115, 3118, 3125, 3237, 3737
Zero-point energy: 514.9 kJ/mol
Entropy at 298.15 K (vibrations below 60 cm^-1 counted as 60): 468.8 J/(mol K)
Rotational constants (GHz): 1.837, 0.434, 0.386

24
CC(C)CC(=O)/C=C(\O)C(=O)O C8H12O4
C -2.448 -0.450 -2.130
C -1.208 -0.533 -1.249
C -0.186 -1.499 -1.834
C -0.606 0.870 -1.076
C 0.581 0.863 -0.159
O 1.724 1.059 -0.593
C 0.361 0.591 1.254
C 1.414 0.547 2.098
O 2.680 0.737 1.730
C 1.238 0.275 3.568
O 0.170 0.063 4.066
O 2.377 0.290 4.268
H -2.905 -1.432 -2.245
H -2.185 -0.083 -3.123
H -3.192 0.224 -1.706
H -1.509 -0.899 -0.264
H 0.688 -1.606 -1.190
H -0.626 -2.486 -1.970
H 0.160 -1.145 -2.806
H -1.364 1.538 -0.659
H -0.286 1.261 -2.042
H -0.627 0.427 1.653
H 2.644 0.912 0.749
H 3.105 0.476 3.660